Computed reaction enthalpies from bond strengths (isolated molecules, 298.15 K, bond dissociation enthalpies in kJ/mol, machine-learned potential, ±1.9 kJ/mol)

C=C=CC(N)=O + hydrogen peroxide, OO -> C=C=CO + NC(=O)O: ΔH -269.0 kJ/mol
  broken: C-C in C=C=CC(N)=O 329.3, O-O in hydrogen peroxide, OO 209.5
  formed: C-O in C=C=CO 350.7, C-O in NC(=O)O 457.1